## Calculated heats of reaction (isolated molecules, 298.15 K, ±4 kJ/mol)

reaction: reaction enthalpy (kJ/mol), Gibbs energy of reaction (kJ/mol), log10 K
- CO (methanol) + NS(=O)(=O)c1nnc(O)nc1C=CC(=O)O → COC(=O)C=Cc1nc(O)nnc1S(N)(=O)=O + O (water): -23, -18, 3.1
- COC(=O)C(Cl)Cc1nc(O)nnc1S(N)(=O)=O → COC(=O)C=Cc1nc(O)nnc1S(N)(=O)=O + Cl (hydrogen chloride): 48, 0, -0.1
- COC(=O)C1CC=CCC1c1nc(O)nnc1S(N)(=O)=O → COC(=O)C=Cc1nc(O)nnc1S(N)(=O)=O + C=CC=C (1,3-butadiene): 167, 102, -17.9
- COC(=O)C(Br)Cc1nc(O)nnc1S(N)(=O)=O → COC(=O)C=Cc1nc(O)nnc1S(N)(=O)=O + Br (hydrogen bromide): 53, 5, -0.9
- COC(=O)C(Cl)C(=O)N(C)c1cnno1 + Cl (hydrogen chloride) → COC(=O)CC(=O)N(C)c1cnno1 + ClCl (chlorine): 87, 85, -14.8
- CCC(=O)N(C)c1cnno1 + COC=O (methyl formate) → COC(=O)CC(=O)N(C)c1cnno1 + C (methane): -31, -20, 3.4
- COC(=O)CC(=O)N(C)c1onnc1Cl + Cl (hydrogen chloride) → COC(=O)CC(=O)N(C)c1cnno1 + ClCl (chlorine): 88, 86, -15.0
- COC(=O)CC(=O)N(C)c1onnc1[N+](=O)[O-] + O (water) → COC(=O)CC(=O)N(C)c1cnno1 + O[N+](=O)[O-] (nitric acid): 81, 72, -12.7